Calculated conformers of CC(=O)N[C@H]1[C@@H](CO/C=N/O)[C@H]2CC[C@@H]2[C@H]1C(=O)O (gas phase, atoms numbered as in the SMILES, hydrogens last, from a machine-learned potential, ±0.1 kcal/mol):

conformer,shape,energy above the lowest (kcal/mol)
1,C1-C2-N4-C5 -179°; C2-N4-C5-C6 79°; C5-C6-C7-O8 179°; C6-C7-O8-C9 -179°; C7-O8-C9-N10 1°; hydrogen bond N4-H···O18 2.05 Å,0.00
2,C1-C2-N4-C5 -174°; C2-N4-C5-C6 161°; C5-C6-C7-O8 -75°; C6-C7-O8-C9 -81°; C7-O8-C9-N10 1°; hydrogen bond O19-H···O3 1.91 Å,0.46